Enthalpies of isomers (computed, gas phase, 298.15 K):

C6H13NOS (±1.7 kJ/mol)

| isomer | enthalpy above the lowest of these (kJ/mol) |
| --- | --- |
| CO[C@@H]1CCN(SC)C1 | 62 |
| CS[C@@H]1CCN(CO)C1 | 0 |

C8H9F3O2 (±2 kJ/mol)

| isomer | enthalpy above the lowest of these (kJ/mol) |
| --- | --- |
| O=C(/C=C\[C@@H](O)C(F)(F)F)C1CC1 | 97 |
| C=C(C)/C=C/[C@@H](C=O)OC(F)(F)F | 89 |
| CC(=O)O/C=C\[C@@H]1C[C@H]1C(F)(F)F | 50 |
| C=C(C)CC(=O)C(=O)CC(F)(F)F | 30 |
| CC(=O)C/C=C/C(=O)CC(F)(F)F | 10 |
| CC(=O)CC(=O)/C=C/CC(F)(F)F | 0 |

C10H15OP (±0.9 kJ/mol)

| isomer | enthalpy above the lowest of these (kJ/mol) |
| --- | --- |
| C#CC[C@@H](/C=C\P(C)C)OC=C | 3 |
| C#CC[C@@H](/C=C/P(C)C)OC=C | 0 |

C16H21NO2S (±1.3 kJ/mol)

| isomer | enthalpy above the lowest of these (kJ/mol) |
| --- | --- |
| C[C@@H]1CO[C@H]2OCS[C@@H]2C[C@@H](/N=C\c2ccccc2)C1 | 37 |
| C[C@@H]1CO[C@@H]2OCS[C@H]2C[C@H](/N=C\c2ccccc2)C1 | 24 |
| C[C@@H]1CO[C@H]2OCS[C@@H]2C[C@H](/N=C/c2ccccc2)C1 | 4 |
| C[C@@H]1CO[C@@H]2OCS[C@H]2C[C@H](/N=C/c2ccccc2)C1 | 0 |

C11H11NO5 (±1.1 kJ/mol)

| isomer | enthalpy above the lowest of these (kJ/mol) |
| --- | --- |
| O=C(C[C@@H]1CO1)[C@H](O)c1ccc([N+](=O)[O-])cc1 | 4 |
| O=C(C[C@@H]1CO1)[C@@H](O)c1ccc([N+](=O)[O-])cc1 | 0 |

C6H7NO (±0.8 kJ/mol)

| isomer | enthalpy above the lowest of these (kJ/mol) |
| --- | --- |
| C#CN1C[C@@H]1[C@H]1CO1 | 0 |
| C#CN1C[C@@H]1[C@@H]1CO1 | 0 |

C10H20N2 (±0.9 kJ/mol)

| isomer | enthalpy above the lowest of these (kJ/mol) |
| --- | --- |
| C1CC[C@@H]2CCNC[C@@H]2CNC1 | 9 |
| C1CC[C@@H]2CCNC[C@H]2CNC1 | 0 |

C8H13F3 (±0.9 kJ/mol)

| isomer | enthalpy above the lowest of these (kJ/mol) |
| --- | --- |
| CC(C)(C)/C=C\CC(F)(F)F | 20 |
| CC(C)(C)/C=C/CC(F)(F)F | 0 |